Tautomeric equilibria, calculated (gas phase, 298.15 K, ±0.5 kcal/mol)

tautomer A             tautomer B               ΔH (A to B) (kcal/mol)  ΔG (A to B) (kcal/mol)
CCc1ccncn1             CC=C1C=CNC=N1            18.3                    17.6
CCc1nccc(-c2ccccc2)n1  CC=C1N=CC=C(c2ccccc2)N1  23.3                    22.8
CCc1nccc(-c2ccccc2)n1  CC=C1N=C(c2ccccc2)C=CN1  22.7                    22.0
CCc1nccc(C(=O)OC)n1    CC=C1N=CC=C(C(=O)OC)N1   19.2                    18.7
CCc1nccc(C(=O)OC)n1    C=CC1=NC(C(=O)OC)C=CN1   26.7                    26.6
CCc1nccc(C(=O)OC)n1    CC=C1N=C(C(=O)OC)C=CN1   22.0                    21.4
CCc1nccc(C(=O)OC)n1    C=CC1=NC=CC(C(=O)OC)N1   26.0                    25.8
CCc1nccc(C(C)C)n1      CC=C1N=C(C(C)C)C=CN1     23.7                    23.1
CCc1nccc(C(C)C)n1      CC=C1N=CC=C(C(C)C)N1     24.0                    23.4
CCc1nccc(C(C)C)n1      CCC1=NC(=C(C)C)C=CN1     18.5                    17.3
CCc1nccc(C(C)C)n1      CCC1=NC=CC(=C(C)C)N1     17.4                    16.4
CCc1nccc(N(C)C)n1      CC=C1N=CC=C(N(C)C)N1     28.8                    28.6
CCc1nccc(N(C)C)n1      CC=C1N=C(N(C)C)C=CN1     23.0                    22.5
CCc1nccc(N)n1          CCc1nccc(=N)[nH]1        11.7                    11.8
CCc1nccc(N)n1          CCc1nc(=N)cc[nH]1        16.6                    16.4
CCc1nccc(N)n1          CC=C1N=C(N)C=CN1         22.5                    21.8